Bond dissociation enthalpy by substituent, computed (gas phase, 298.15 K, machine-learned potential, ±2 kJ/mol)

{"substituent": "mercapto", "molecule": "OCCC(O)CS", "product": "OCC[C](O)CS + [H]", "bond_dissociation_enthalpy_kj_per_mol": 380}
{"substituent": "phenyl", "molecule": "OCCC(O)Cc1ccccc1", "product": "OCC[C](O)Cc1ccccc1 + [H]", "bond_dissociation_enthalpy_kj_per_mol": 389}
{"substituent": "hydroxy", "molecule": "OCCC(O)CO", "product": "OCC[C](O)CO + [H]", "bond_dissociation_enthalpy_kj_per_mol": 391}
{"substituent": "carboxy", "molecule": "O=C(O)CC(O)CCO", "product": "O=C(O)C[C](O)CCO + [H]", "bond_dissociation_enthalpy_kj_per_mol": 393}
{"substituent": "ethynyl", "molecule": "C#CCC(O)CCO", "product": "C#CC[C](O)CCO + [H]", "bond_dissociation_enthalpy_kj_per_mol": 395}
{"substituent": "methoxycarbonyl", "molecule": "COC(=O)CC(O)CCO", "product": "COC(=O)C[C](O)CCO + [H]", "bond_dissociation_enthalpy_kj_per_mol": 395}
{"substituent": "amino", "molecule": "NCC(O)CCO", "product": "NC[C](O)CCO + [H]", "bond_dissociation_enthalpy_kj_per_mol": 400}
{"substituent": "aminomethyl", "molecule": "NCCC(O)CCO", "product": "NCC[C](O)CCO + [H]", "bond_dissociation_enthalpy_kj_per_mol": 401}

{"substituent": "methylthio", "molecule": "CON1CCOC(SC)C1", "product": "CON1[CH]C(SC)OCC1 + [H]", "bond_dissociation_enthalpy_kj_per_mol": 394}
{"substituent": "fluoro", "molecule": "CON1CCOC(F)C1", "product": "CON1[CH]C(F)OCC1 + [H]", "bond_dissociation_enthalpy_kj_per_mol": 395}
{"substituent": "dimethylamino", "molecule": "CON1CCOC(N(C)C)C1", "product": "CON1[CH]C(N(C)C)OCC1 + [H]", "bond_dissociation_enthalpy_kj_per_mol": 398}
{"substituent": "acetamido", "molecule": "CON1CCOC(NC(C)=O)C1", "product": "CON1[CH]C(NC(C)=O)OCC1 + [H]", "bond_dissociation_enthalpy_kj_per_mol": 399}
{"substituent": "hydroxy", "molecule": "CON1CCOC(O)C1", "product": "CON1[CH]C(O)OCC1 + [H]", "bond_dissociation_enthalpy_kj_per_mol": 403}
{"substituent": "methyl", "molecule": "CON1CCOC(C)C1", "product": "CON1[CH]C(C)OCC1 + [H]", "bond_dissociation_enthalpy_kj_per_mol": 403}
{"substituent": "methoxycarbonyl", "molecule": "COC(=O)C1CN(OC)CCO1", "product": "COC(=O)C1[CH]N(OC)CCO1 + [H]", "bond_dissociation_enthalpy_kj_per_mol": 403}
{"substituent": "carbamoyl", "molecule": "CON1CCOC(C(N)=O)C1", "product": "CON1[CH]C(C(N)=O)OCC1 + [H]", "bond_dissociation_enthalpy_kj_per_mol": 404}

{"substituent": "carbamoyl", "molecule": "NC(=O)COCCl", "product": "NC(=O)C[O] + [CH2]Cl", "bond_dissociation_enthalpy_kj_per_mol": 356}
{"substituent": "chloro", "molecule": "ClCOCCl", "product": "[CH2]Cl + [O]CCl", "bond_dissociation_enthalpy_kj_per_mol": 357}
{"substituent": "nitro", "molecule": "O=[N+]([O-])COCCl", "product": "[O]C[N+](=O)[O-] + [CH2]Cl", "bond_dissociation_enthalpy_kj_per_mol": 361}
{"substituent": "mercapto", "molecule": "SCOCCl", "product": "[O]CS + [CH2]Cl", "bond_dissociation_enthalpy_kj_per_mol": 361}
{"substituent": "cyclopropyl", "molecule": "ClCOCC1CC1", "product": "[CH2]Cl + [O]CC1CC1", "bond_dissociation_enthalpy_kj_per_mol": 361}
{"substituent": "ethyl", "molecule": "CCCOCCl", "product": "CCC[O] + [CH2]Cl", "bond_dissociation_enthalpy_kj_per_mol": 362}
{"substituent": "carboxy", "molecule": "O=C(O)COCCl", "product": "[O]CC(=O)O + [CH2]Cl", "bond_dissociation_enthalpy_kj_per_mol": 365}
{"substituent": "ethynyl", "molecule": "C#CCOCCl", "product": "C#CC[O] + [CH2]Cl", "bond_dissociation_enthalpy_kj_per_mol": 366}